Heats of reaction, computed (gas phase, 298.15 K, ±3 kJ/mol)

reaction	ΔH (kJ/mol)	Gibbs energy of reaction (kJ/mol)
O=C(O)c1cc(CO)n[nH]1 + CO ⇌ COC(=O)c1cc(CO)n[nH]1 + O	-22	-17
O=C(O)c1cc(CO)n[nH]1 + ClCl ⇌ O=C(O)c1[nH]nc(CO)c1Cl + Cl	-103	-102
O=C(O)c1cc(CO)n[nH]1 ⇌ OCc1cc[nH]n1 + O=C=O	-18	-62
O=C(O)c1cc(CO)n[nH]1 ⇌ O=Cc1cc(C(=O)O)[nH]n1 + [H][H]	65	30
O=C(O)c1cc(CO)n[nH]1 + ClCl ⇌ O=C(O)c1cc(C(O)Cl)n[nH]1 + Cl	-138	-133
O=C(O)c1cc(CO)n[nH]1 + CN ⇌ CNC(=O)c1cc(CO)n[nH]1 + O	-33	-32
O=C(O)c1cc(CO)n[nH]1 + C ⇌ Cc1cc(CO)n[nH]1 + O=CO	35	24
O=C(O)c1cc(Cc2ccccc2)[nH]n1 + ClCl ⇌ O=C(O)c1cc(C(Cl)c2ccccc2)[nH]n1 + Cl	-113	-110
O=C(O)c1cc(Cc2ccccc2)[nH]n1 + C ⇌ Cc1cc(C(=O)O)n[nH]1 + Cc1ccccc1	13	-3
O=C(O)c1cc(Cc2ccccc2)[nH]n1 + CN ⇌ CNC(=O)c1cc(Cc2ccccc2)[nH]n1 + O	-39	-38
O=C(O)c1cc(Cc2ccccc2)[nH]n1 ⇌ c1ccc(Cc2ccn[nH]2)cc1 + O=C=O	-17	-63
O=C(O)c1cc(Cc2ccccc2)[nH]n1 + C ⇌ Cc1cc(Cc2ccccc2)[nH]n1 + O=CO	36	23
O=C(O)c1cc(Cc2ccccc2)[nH]n1 + O[N+](=O)[O-] ⇌ O=C(O)c1cc(Cc2ccc([N+](=O)[O-])cc2)[nH]n1 + O	-121	-114
O=C(O)c1cc(Cc2ccccc2)[nH]n1 + ClCl ⇌ O=C(O)c1n[nH]c(Cc2ccccc2)c1Cl + Cl	-103	-101
O=C(O)c1cc(Cc2ccccc2)[nH]n1 + CO ⇌ COC(=O)c1cc(Cc2ccccc2)[nH]n1 + O	-15	-11
O=C(O)c1cc(Cl)n[nH]1 ⇌ Clc1cc[nH]n1 + O=C=O	-19	-63
O=C(O)c1cc(Cl)n[nH]1 + C ⇌ Cc1cc(Cl)n[nH]1 + O=CO	34	22
O=C(O)c1cc(Cl)n[nH]1 + O[N+](=O)[O-] ⇌ O=C(O)c1[nH]nc(Cl)c1[N+](=O)[O-] + O	-91	-82
O=C(O)c1cc(Cl)n[nH]1 + ClCl ⇌ O=C(O)c1[nH]nc(Cl)c1Cl + Cl	-99	-96
O=C(O)c1cc(Cl)n[nH]1 + CN ⇌ CNC(=O)c1cc(Cl)n[nH]1 + O	-34	-33
O=C(O)c1cc(Cl)n[nH]1 + CO ⇌ COC(=O)c1cc(Cl)n[nH]1 + O	-23	-18
O=C(O)c1cc(F)[nH]n1 + ClCl ⇌ O=C(O)c1n[nH]c(F)c1Cl + Cl	-89	-87
O=C(O)c1cc(F)[nH]n1 + O[N+](=O)[O-] ⇌ O=C(O)c1n[nH]c(F)c1[N+](=O)[O-] + O	-70	-63
O=C(O)c1cc(F)[nH]n1 + CO ⇌ COC(=O)c1cc(F)[nH]n1 + O	-18	-14
O=C(O)c1cc(F)[nH]n1 ⇌ Fc1ccn[nH]1 + O=C=O	-23	-68
O=C(O)c1cc(F)[nH]n1 + CN ⇌ CNC(=O)c1cc(F)[nH]n1 + O	-42	-42